**Conformers, computed (gas phase, atoms numbered as in the SMILES, hydrogens last, ±0.4 kJ/mol)**

C=C[C@@H](F)S/C=C/CF:

conformer: shape, energy above the lowest (kJ/mol)
- 1: C1-C2-C3-F4 -3°; C2-C3-S5-C6 -53°; C3-S5-C6-C7 164°; C6-C7-C8-F9 120°, 0.00
- 2: C1-C2-C3-F4 -9°; C2-C3-S5-C6 166°; C3-S5-C6-C7 -159°; C6-C7-C8-F9 -122°, 0.95
- 3: C1-C2-C3-F4 -4°; C2-C3-S5-C6 -53°; C3-S5-C6-C7 155°; C6-C7-C8-F9 3°, 1.65
- 4: C1-C2-C3-F4 -7°; C2-C3-S5-C6 164°; C3-S5-C6-C7 141°; C6-C7-C8-F9 0°, 1.65
- 5: C1-C2-C3-F4 121°; C2-C3-S5-C6 177°; C3-S5-C6-C7 -158°; C6-C7-C8-F9 116°, 4.21

17
C=C[C@@H](F)S/C=C/CF conformer 1, 0.00 kJ/mol
C 2.0459 -1.0314 1.3759
C 0.9753 -0.4496 1.9096
C 0.7157 1.0184 1.8531
F 1.7721 1.6684 1.2457
S -0.8395 1.4331 1.0330
C -0.6452 0.5560 -0.4682
C -1.6627 0.3014 -1.2925
C -1.4566 -0.3500 -2.6128
F -2.1737 -1.5431 -2.6716
H 2.1810 -2.1002 1.4429
H 2.8046 -0.4516 0.8715
H 0.2133 -1.0279 2.4155
H 0.6010 1.4375 2.8539
H 0.3690 0.2734 -0.7237
H -2.6764 0.5765 -1.0268
H -1.8188 0.2727 -3.4307
H -0.4050 -0.5836 -2.7748

17
C=C[C@@H](F)S/C=C/CF conformer 2, 0.95 kJ/mol
C 1.3403 -3.2544 -1.6855
C 0.7988 -2.0487 -1.8309
C 0.0684 -1.3406 -0.7395
F -0.1313 -2.1725 0.3460
S 1.0214 0.1087 -0.2494
C -0.1989 0.9388 0.6930
C -0.1521 2.2458 0.9563
C -1.1380 2.9005 1.8567
F -1.8073 3.9107 1.1711
H 1.2663 -3.7903 -0.7514
H 1.8626 -3.7249 -2.5045
H 0.8704 -1.5049 -2.7638
H -0.9166 -1.0079 -1.0681
H -0.9747 0.3109 1.1167
H 0.6236 2.8713 0.5310
H -0.6520 3.3705 2.7115
H -1.8809 2.1869 2.2109

17
C=C[C@@H](F)S/C=C/CF conformer 3, 1.65 kJ/mol
C 0.8786 0.1653 2.4743
C -0.0116 -0.7226 2.0402
C -1.4188 -0.3815 1.6830
F -1.6750 0.9469 1.9616
S -1.8191 -0.7562 -0.0374
C -0.5164 0.0872 -0.8511
C -0.0935 -0.2691 -2.0627
C 0.9336 0.4922 -2.8308
F 1.4190 1.5571 -2.0961
H 1.8882 -0.1382 2.7061
H 0.6158 1.2042 2.6050
H 0.2526 -1.7628 1.9025
H -2.1293 -0.9812 2.2544
H -0.1175 0.9596 -0.3524
H -0.4993 -1.1447 -2.5567
H 1.7799 -0.1480 -3.0849
H 0.5129 0.8920 -3.7549

17
C=C[C@@H](F)S/C=C/CF conformer 4, 1.65 kJ/mol
C 2.6433 -2.7451 -0.5956
C 1.9934 -2.0547 0.3366
C 1.3098 -0.7548 0.0686
F 1.5835 -0.3115 -1.2099
S -0.4627 -0.9650 0.3051
C -0.9410 0.7186 0.4095
C -2.0687 1.1685 -0.1373
C -2.5639 2.5647 0.0306
F -1.7023 3.3109 0.8122
H 3.1197 -3.6828 -0.3531
H 2.7122 -2.3841 -1.6105
H 1.9180 -2.4131 1.3547
H 1.6493 0.0244 0.7534
H -0.3115 1.3711 1.0010
H -2.6874 0.5147 -0.7407
H -2.6488 3.0624 -0.9365
H -3.5430 2.5758 0.5119

C=C[C@@H](F)S/C=C\CF:

- 1: C1-C2-C3-F4 -3°; C2-C3-S5-C6 -53°; C3-S5-C6-C7 154°; C6-C7-C8-F9 -137°, 0.00
- 2: C1-C2-C3-F4 -5°; C2-C3-S5-C6 -55°; C3-S5-C6-C7 -151°; C6-C7-C8-F9 140°, 0.22
- 3: C1-C2-C3-F4 -10°; C2-C3-S5-C6 167°; C3-S5-C6-C7 -154°; C6-C7-C8-F9 137°, 0.76
- 4: C1-C2-C3-F4 120°; C2-C3-S5-C6 177°; C3-S5-C6-C7 -151°; C6-C7-C8-F9 137°, 2.69
- 5: C1-C2-C3-F4 121°; C2-C3-S5-C6 -60°; C3-S5-C6-C7 150°; C6-C7-C8-F9 -138°, 3.90

17
C=C[C@@H](F)S/C=C\CF conformer 1, 0.00 kJ/mol
C 1.4754 1.1727 2.1247
C 0.2003 0.8823 1.8822
C -0.6646 1.6580 0.9479
F 0.0258 2.7394 0.4388
S -1.3283 0.6457 -0.3961
C 0.1631 -0.0505 -1.0009
C 0.2270 -1.2166 -1.6480
C -0.9279 -2.1223 -1.8879
F -0.5383 -3.4352 -1.6504
H 1.9584 2.0147 1.6521
H 2.0540 0.5697 2.8076
H -0.2836 0.0373 2.3539
H -1.5526 2.0403 1.4533
H 1.0433 0.5658 -0.8804
H 1.1789 -1.5375 -2.0512
H -1.7606 -1.8912 -1.2235
H -1.2703 -2.0726 -2.9222

17
C=C[C@@H](F)S/C=C\CF conformer 2, 0.22 kJ/mol
C -2.7377 0.8999 0.8502
C -1.5386 1.3733 1.1792
C -0.4527 0.5410 1.7738
F -0.9083 -0.7326 2.0335
S 1.0446 0.4910 0.7601
C 0.3820 -0.0676 -0.7626
C 1.0812 -0.7827 -1.6475
C 2.4761 -1.2610 -1.4509
F 2.5922 -2.5505 -1.9553
H -2.9907 -0.1380 1.0064
H -3.4880 1.5513 0.4281
H -1.2824 2.4135 1.0253
H -0.1074 0.9699 2.7161
H -0.6289 0.2512 -0.9791
H 0.6208 -1.0330 -2.5947
H 2.7426 -1.2837 -0.3939
H 3.1953 -0.6421 -1.9887

17
C=C[C@@H](F)S/C=C\CF conformer 3, 0.76 kJ/mol
C -0.5859 0.2827 3.6314
C -0.7144 -0.3736 2.4820
C -0.9126 0.3060 1.1686
F -1.1700 1.6525 1.3397
S 0.5733 0.0793 0.1691
C -0.0632 0.5957 -1.3835
C 0.4154 0.1837 -2.5601
C 1.5088 -0.8097 -2.7328
F 1.1690 -1.6928 -3.7510
H -0.6300 1.3608 3.6665
H -0.4402 -0.2531 4.5570
H -0.6697 -1.4539 2.4399
H -1.7585 -0.1123 0.6227
H -0.8402 1.3476 -1.3348
H 0.0042 0.6062 -3.4679
H 2.4442 -0.3309 -3.0239
H 1.6699 -1.3881 -1.8229

17
C=C[C@@H](F)S/C=C\CF conformer 4, 2.69 kJ/mol
C 3.3452 0.8648 -0.7378
C 2.1235 1.1156 -1.2005
C 0.9356 1.2088 -0.3084
F 0.3621 2.4698 -0.4234
S -0.2676 -0.0478 -0.7861
C -1.4580 0.2378 0.4708
C -2.2725 -0.7049 0.9521
C -2.2550 -2.1358 0.5470
F -2.3904 -2.9333 1.6777
H 3.5255 0.7216 0.3191
H 4.1929 0.7940 -1.4027
H 1.9374 1.2658 -2.2566
H 1.2019 1.0753 0.7388
H -1.5502 1.2675 0.7901
H -3.0241 -0.4231 1.6785
H -1.3183 -2.4000 0.0562
H -3.0880 -2.3761 -0.1150

C=C[C@@H](F)S/C=C\P(C)C:

- 1: C1-C2-C3-F4 -5°; C2-C3-S5-C6 -55°; C3-S5-C6-C7 -176°; C6-C7-P8-C9 126°, 0.00
- 2: C1-C2-C3-F4 -3°; C2-C3-S5-C6 -53°; C3-S5-C6-C7 163°; C6-C7-P8-C9 178°, 1.67
- 3: C1-C2-C3-F4 -8°; C2-C3-S5-C6 168°; C3-S5-C6-C7 -159°; C6-C7-P8-C9 -178°, 2.44
- 4: C1-C2-C3-F4 121°; C2-C3-S5-C6 175°; C3-S5-C6-C7 -179°; C6-C7-P8-C9 133°, 3.30
- 5: C1-C2-C3-F4 124°; C2-C3-S5-C6 177°; C3-S5-C6-C7 -160°; C6-C7-P8-C9 -177°, 4.84